Calculated effects of one substituent (isolated molecules, 298.15 K, machine-learned potential, ±3 kJ/mol)

Bond dissociation enthalpy

{"substituent": "dihydroxyboryl", "molecule": "CC#CCC(=O)CB(O)O", "product": "CC#CC[C]=O + [CH2]B(O)O", "bond_dissociation_enthalpy_kj_per_mol": 357}
{"substituent": "dimethylamino", "molecule": "CC#CCC(=O)CN(C)C", "product": "CC#CC[C]=O + [CH2]N(C)C", "bond_dissociation_enthalpy_kj_per_mol": 317}
{"substituent": "cyclopropyl", "molecule": "CC#CCC(=O)CC1CC1", "product": "CC#CC[C]=O + [CH2]C1CC1", "bond_dissociation_enthalpy_kj_per_mol": 343}
{"substituent": "methoxymethyl", "molecule": "CC#CCC(=O)CCOC", "product": "CC#CC[C]=O + [CH2]COC", "bond_dissociation_enthalpy_kj_per_mol": 358}
{"substituent": "hydroxymethyl", "molecule": "CC#CCC(=O)CCO", "product": "CC#CC[C]=O + [CH2]CO", "bond_dissociation_enthalpy_kj_per_mol": 365}
{"substituent": "amino", "molecule": "CC#CCC(=O)CN", "product": "CC#CC[C]=O + [CH2]N", "bond_dissociation_enthalpy_kj_per_mol": 327}
{"substituent": "H", "molecule": "CC#CCC(C)=O", "product": "CC#CC[C]=O + [CH3]", "bond_dissociation_enthalpy_kj_per_mol": 358}

Deprotonation enthalpy

{"substituent": "benzyl", "molecule": "O=C(O)c1ccc(Cc2ccccc2)[nH]1", "product": "O=C(O)c1ccc(Cc2ccccc2)[n-]1", "deprotonation_enthalpy_kj_per_mol": 1409}
{"substituent": "methoxycarbonyl", "molecule": "COC(=O)c1ccc(C(=O)O)[nH]1", "product": "COC(=O)c1ccc(C(=O)O)[n-]1", "deprotonation_enthalpy_kj_per_mol": 1389}
{"substituent": "chloromethyl", "molecule": "O=C(O)c1ccc(CCl)[nH]1", "product": "O=C(O)c1ccc(CCl)[n-]1", "deprotonation_enthalpy_kj_per_mol": 1389}
{"substituent": "aminomethyl", "molecule": "NCc1ccc(C(=O)O)[nH]1", "product": "NCc1ccc(C(=O)O)[n-]1", "deprotonation_enthalpy_kj_per_mol": 1412}
{"substituent": "H", "molecule": "O=C(O)c1ccc[nH]1", "product": "O=C(O)c1ccc[n-]1", "deprotonation_enthalpy_kj_per_mol": 1414}
{"substituent": "carbamoyl", "molecule": "NC(=O)c1ccc(C(=O)O)[nH]1", "product": "NC(=O)c1ccc(C(=O)O)[n-]1", "deprotonation_enthalpy_kj_per_mol": 1400}
{"substituent": "tert-butyl", "molecule": "CC(C)(C)c1ccc(C(=O)O)[nH]1", "product": "CC(C)(C)c1ccc(C(=O)O)[n-]1", "deprotonation_enthalpy_kj_per_mol": 1415}
{"substituent": "acetamido", "molecule": "CC(=O)Nc1ccc(C(=O)O)[nH]1", "product": "CC(=O)Nc1ccc(C(=O)O)[n-]1", "deprotonation_enthalpy_kj_per_mol": 1419}
{"substituent": "2-thienyl", "molecule": "O=C(O)c1ccc(-c2cccs2)[nH]1", "product": "O=C(O)c1ccc(-c2cccs2)[n-]1", "deprotonation_enthalpy_kj_per_mol": 1386}
{"substituent": "bromo", "molecule": "O=C(O)c1ccc(Br)[nH]1", "product": "O=C(O)c1ccc(Br)[n-]1", "deprotonation_enthalpy_kj_per_mol": 1406}
{"substituent": "trimethylsilyl", "molecule": "C[Si](C)(C)c1ccc(C(=O)O)[nH]1", "product": "C[Si](C)(C)c1ccc(C(=O)O)[n-]1", "deprotonation_enthalpy_kj_per_mol": 1411}
{"substituent": "trifluoromethyl", "molecule": "O=C(O)c1ccc(C(F)(F)F)[nH]1", "product": "O=C(O)c1ccc(C(F)(F)F)[n-]1", "deprotonation_enthalpy_kj_per_mol": 1396}
{"substituent": "hydroxymethyl", "molecule": "O=C(O)c1ccc(CO)[nH]1", "product": "O=C(O)c1ccc(CO)[n-]1", "deprotonation_enthalpy_kj_per_mol": 1422}

Hydrogenation of the C=O bond with [H][H]

{"substituent": "bromo", "molecule": "C#CCC(=O)c1cccc(Br)c1", "product": "C#CCC(O)c1cccc(Br)c1", "reaction_enthalpy_kj_per_mol": -66}
{"substituent": "isopropyl", "molecule": "C#CCC(=O)c1cccc(C(C)C)c1", "product": "C#CCC(O)c1cccc(C(C)C)c1", "reaction_enthalpy_kj_per_mol": -62}
{"substituent": "cyano", "molecule": "C#CCC(=O)c1cccc(C#N)c1", "product": "C#CCC(O)c1cccc(C#N)c1", "reaction_enthalpy_kj_per_mol": -67}
{"substituent": "dimethylamino", "molecule": "C#CCC(=O)c1cccc(N(C)C)c1", "product": "C#CCC(O)c1cccc(N(C)C)c1", "reaction_enthalpy_kj_per_mol": -62}
{"substituent": "carboxy", "molecule": "C#CCC(=O)c1cccc(C(=O)O)c1", "product": "C#CCC(O)c1cccc(C(=O)O)c1", "reaction_enthalpy_kj_per_mol": -65}
{"substituent": "amino", "molecule": "C#CCC(=O)c1cccc(N)c1", "product": "C#CCC(O)c1cccc(N)c1", "reaction_enthalpy_kj_per_mol": -63}
{"substituent": "fluoro", "molecule": "C#CCC(=O)c1cccc(F)c1", "product": "C#CCC(O)c1cccc(F)c1", "reaction_enthalpy_kj_per_mol": -65}
{"substituent": "ethynyl", "molecule": "C#CCC(=O)c1cccc(C#C)c1", "product": "C#CCC(O)c1cccc(C#C)c1", "reaction_enthalpy_kj_per_mol": -62}
{"substituent": "methylsulfonyl", "molecule": "C#CCC(=O)c1cccc(S(C)(=O)=O)c1", "product": "C#CCC(O)c1cccc(S(C)(=O)=O)c1", "reaction_enthalpy_kj_per_mol": -66}
{"substituent": "methyl", "molecule": "C#CCC(=O)c1cccc(C)c1", "product": "C#CCC(O)c1cccc(C)c1", "reaction_enthalpy_kj_per_mol": -62}
{"substituent": "methylthio", "molecule": "C#CCC(=O)c1cccc(SC)c1", "product": "C#CCC(O)c1cccc(SC)c1", "reaction_enthalpy_kj_per_mol": -61}
{"substituent": "hydroxy", "molecule": "C#CCC(=O)c1cccc(O)c1", "product": "C#CCC(O)c1cccc(O)c1", "reaction_enthalpy_kj_per_mol": -63}
{"substituent": "benzyl", "molecule": "C#CCC(=O)c1cccc(Cc2ccccc2)c1", "product": "C#CCC(O)c1cccc(Cc2ccccc2)c1", "reaction_enthalpy_kj_per_mol": -59}
{"substituent": "aminomethyl", "molecule": "C#CCC(=O)c1cccc(CN)c1", "product": "C#CCC(O)c1cccc(CN)c1", "reaction_enthalpy_kj_per_mol": -62}
{"substituent": "acetamido", "molecule": "C#CCC(=O)c1cccc(NC(C)=O)c1", "product": "C#CCC(O)c1cccc(NC(C)=O)c1", "reaction_enthalpy_kj_per_mol": -63}
{"substituent": "methoxycarbonyl", "molecule": "C#CCC(=O)c1cccc(C(=O)OC)c1", "product": "C#CCC(O)c1cccc(C(=O)OC)c1", "reaction_enthalpy_kj_per_mol": -64}
{"substituent": "hydroxymethyl", "molecule": "C#CCC(=O)c1cccc(CO)c1", "product": "C#CCC(O)c1cccc(CO)c1", "reaction_enthalpy_kj_per_mol": -63}
{"substituent": "trifluoromethyl", "molecule": "C#CCC(=O)c1cccc(C(F)(F)F)c1", "product": "C#CCC(O)c1cccc(C(F)(F)F)c1", "reaction_enthalpy_kj_per_mol": -66}
{"substituent": "mercapto", "molecule": "C#CCC(=O)c1cccc(S)c1", "product": "C#CCC(O)c1cccc(S)c1", "reaction_enthalpy_kj_per_mol": -65}
{"substituent": "vinyl", "molecule": "C#CCC(=O)c1cccc(C=C)c1", "product": "C#CCC(O)c1cccc(C=C)c1", "reaction_enthalpy_kj_per_mol": -63}
{"substituent": "H", "molecule": "C#CCC(=O)c1ccccc1", "product": "C#CCC(O)c1ccccc1", "reaction_enthalpy_kj_per_mol": -63}
{"substituent": "cyclopropyl", "molecule": "C#CCC(=O)c1cccc(C2CC2)c1", "product": "C#CCC(O)c1cccc(C2CC2)c1", "reaction_enthalpy_kj_per_mol": -62}
{"substituent": "acetoxy", "molecule": "C#CCC(=O)c1cccc(OC(C)=O)c1", "product": "C#CCC(O)c1cccc(OC(C)=O)c1", "reaction_enthalpy_kj_per_mol": -65}
{"substituent": "nitro", "molecule": "C#CCC(=O)c1cccc([N+](=O)[O-])c1", "product": "C#CCC(O)c1cccc([N+](=O)[O-])c1", "reaction_enthalpy_kj_per_mol": -68}
{"substituent": "ethyl", "molecule": "C#CCC(=O)c1cccc(CC)c1", "product": "C#CCC(O)c1cccc(CC)c1", "reaction_enthalpy_kj_per_mol": -62}
{"substituent": "tert-butyl", "molecule": "C#CCC(=O)c1cccc(C(C)(C)C)c1", "product": "C#CCC(O)c1cccc(C(C)(C)C)c1", "reaction_enthalpy_kj_per_mol": -61}
{"substituent": "chloro", "molecule": "C#CCC(=O)c1cccc(Cl)c1", "product": "C#CCC(O)c1cccc(Cl)c1", "reaction_enthalpy_kj_per_mol": -66}
{"substituent": "carbamoyl", "molecule": "C#CCC(=O)c1cccc(C(N)=O)c1", "product": "C#CCC(O)c1cccc(C(N)=O)c1", "reaction_enthalpy_kj_per_mol": -64}
{"substituent": "phenyl", "molecule": "C#CCC(=O)c1cccc(-c2ccccc2)c1", "product": "C#CCC(O)c1cccc(-c2ccccc2)c1", "reaction_enthalpy_kj_per_mol": -62}
{"substituent": "methoxy", "molecule": "C#CCC(=O)c1cccc(OC)c1", "product": "C#CCC(O)c1cccc(OC)c1", "reaction_enthalpy_kj_per_mol": -59}